# Conformers, calculated (gas phase, atoms numbered as in the SMILES, hydrogens last, ±0.4 kJ/mol)

## CP(C)NN[C@@]1(C(F)F)CS[C@@H](C(=O)Oc2ncno2)[C@H]1/C=N\O

conformer: shape, energy above the lowest (kJ/mol)
1: C1-P2-N4-N5 75°; P2-N4-N5-C6 140°; N4-N5-C6-C7 -76°; N5-C6-C7-F8 175°; S11-C12-C13-O14 86°; hydrogen bond N5-H···O14 2.10 Å, 0.00
2: C1-P2-N4-N5 62°; P2-N4-N5-C6 -145°; N4-N5-C6-C7 -58°; N5-C6-C7-F8 -60°; S11-C12-C13-O14 32°, 10.77
3: C1-P2-N4-N5 86°; P2-N4-N5-C6 -154°; N4-N5-C6-C7 -79°; N5-C6-C7-F8 58°; S11-C12-C13-O14 89°, 12.21
4: C1-P2-N4-N5 -82°; P2-N4-N5-C6 -140°; N4-N5-C6-C7 -79°; N5-C6-C7-F8 57°; S11-C12-C13-O14 -125°, 17.92
5: C1-P2-N4-N5 176°; P2-N4-N5-C6 -103°; N4-N5-C6-C7 -77°; N5-C6-C7-F8 -75°; S11-C12-C13-O14 127°, 23.87

## CP(C)NN[C@@]1(C(F)F)CS[C@H](C(=O)Oc2ncno2)[C@@H]1/C=N/O

1: C1-P2-N4-N5 177°; P2-N4-N5-C6 -145°; N4-N5-C6-C7 -76°; N5-C6-C7-F8 -53°; S11-C12-C13-O14 -4°, 0.00
2: C1-P2-N4-N5 85°; P2-N4-N5-C6 107°; N4-N5-C6-C7 -69°; N5-C6-C7-F8 172°; S11-C12-C13-O14 16°, 1.45
3: C1-P2-N4-N5 87°; P2-N4-N5-C6 107°; N4-N5-C6-C7 69°; N5-C6-C7-F8 57°; S11-C12-C13-O14 15°, 3.00
4: C1-P2-N4-N5 87°; P2-N4-N5-C6 108°; N4-N5-C6-C7 70°; N5-C6-C7-F8 57°; S11-C12-C13-O14 -177°, 4.09
5: C1-P2-N4-N5 85°; P2-N4-N5-C6 -158°; N4-N5-C6-C7 -172°; N5-C6-C7-F8 -58°; S11-C12-C13-O14 -98°, 11.71

## CP(C)NNc1cc(NN)cc2nnoc12

1: C1-P2-N4-N5 41°; P2-N4-N5-C6 136°; N4-N5-C6-C7 -18°; C7-C8-N9-N10 -164°; C8-N9-N10-H27 91°, 0.00
2: C1-P2-N4-N5 175°; P2-N4-N5-C6 147°; N4-N5-C6-C7 -18°; C7-C8-N9-N10 -161°; C8-N9-N10-H27 35°, 10.25
3: C1-P2-N4-N5 -176°; P2-N4-N5-C6 138°; N4-N5-C6-C7 -21°; C7-C8-N9-N10 -164°; C8-N9-N10-H27 91°, 10.86
4: C1-P2-N4-N5 84°; P2-N4-N5-C6 136°; N4-N5-C6-C7 -21°; C7-C8-N9-N10 31°; C8-N9-N10-H27 32°, 11.25
5: C1-P2-N4-N5 -100°; P2-N4-N5-C6 98°; N4-N5-C6-C7 24°; C7-C8-N9-N10 164°; C8-N9-N10-H27 149°, 11.40